## Computed conformers of CS(=O)(=O)CC(=O)Nc1cccc(N)c1 (gas phase, atoms numbered as in the SMILES, hydrogens last, ±0.4 kJ/mol)

conformer: shape, energy above the lowest (kJ/mol)
1: C1-S2-C5-C6 -54°; S2-C5-C6-O7 129°; C5-C6-N8-C9 178°; C6-N8-C9-C10 -174°; C12-C13-N14-H25 -158°; hydrogen bond N8-H···O3 2.05 Å, 0.0
2: C1-S2-C5-C6 55°; S2-C5-C6-O7 -129°; C5-C6-N8-C9 -178°; C6-N8-C9-C10 -8°; C12-C13-N14-H25 -156°; hydrogen bond N8-H···O4 2.03 Å, 2.4
3: C1-S2-C5-C6 -54°; S2-C5-C6-O7 128°; C5-C6-N8-C9 178°; C6-N8-C9-C10 8°; C12-C13-N14-H25 -26°; hydrogen bond N8-H···O4 2.05 Å, 2.5
4: C1-S2-C5-C6 178°; S2-C5-C6-O7 137°; C5-C6-N8-C9 -178°; C6-N8-C9-C10 -177°; C12-C13-N14-H25 27°; hydrogen bond N8-H···O3 2.02 Å, 8.4